Calculated conformers (isolated molecules, atoms numbered as in the SMILES, hydrogens last, ±0.4 kJ/mol)

**COc1cocc1Cc1ccccc1**

{"conformer": "1", "shape": "C1-O2-C3-C4 0°; C6-C7-C8-C9 0°; C7-C8-C9-C10 -88°", "relative_energy_kj_per_mol": 0.00}
{"conformer": "2", "shape": "C1-O2-C3-C4 3°; C6-C7-C8-C9 -112°; C7-C8-C9-C10 59°", "relative_energy_kj_per_mol": 2.00}
{"conformer": "3", "shape": "C1-O2-C3-C4 1°; C6-C7-C8-C9 -113°; C7-C8-C9-C10 57°", "relative_energy_kj_per_mol": 2.08}
{"conformer": "4", "shape": "C1-O2-C3-C4 -1°; C6-C7-C8-C9 -98°; C7-C8-C9-C10 97°", "relative_energy_kj_per_mol": 2.51}

**O=CC[C@@H](CCF)[C@@H]1CO1**

{"conformer": "1", "shape": "O1-C2-C3-C4 -1°; C2-C3-C4-C5 -62°; C3-C4-C5-C6 -172°; C4-C5-C6-F7 59°; C3-C4-C8-C9 134°", "relative_energy_kj_per_mol": 0.00}
{"conformer": "2", "shape": "O1-C2-C3-C4 14°; C2-C3-C4-C5 83°; C3-C4-C5-C6 -56°; C4-C5-C6-F7 73°; C3-C4-C8-C9 139°", "relative_energy_kj_per_mol": 1.65}
{"conformer": "3", "shape": "O1-C2-C3-C4 3°; C2-C3-C4-C5 62°; C3-C4-C5-C6 42°; C4-C5-C6-F7 57°; C3-C4-C8-C9 140°", "relative_energy_kj_per_mol": 2.47}
{"conformer": "4", "shape": "O1-C2-C3-C4 -8°; C2-C3-C4-C5 -58°; C3-C4-C5-C6 -59°; C4-C5-C6-F7 72°; C3-C4-C8-C9 138°", "relative_energy_kj_per_mol": 3.32}
{"conformer": "5", "shape": "O1-C2-C3-C4 95°; C2-C3-C4-C5 -59°; C3-C4-C5-C6 -58°; C4-C5-C6-F7 -56°; C3-C4-C8-C9 133°", "relative_energy_kj_per_mol": 6.47}

**N#C[C@@](O)(Cc1ccc([N+](=O)[O-])cc1)C(N)=O**

{"conformer": "1", "shape": "C2-C3-O4-H18 -146°; C2-C3-C5-C6 62°; C3-C5-C6-C7 94°; C8-C9-N10-O11 -180°; C2-C3-C15-N16 -27°; hydrogen bond O4-H···O17 2.05 Å", "relative_energy_kj_per_mol": 0.00}
{"conformer": "2", "shape": "C2-C3-O4-H18 -129°; C2-C3-C5-C6 174°; C3-C5-C6-C7 80°; C8-C9-N10-O11 -1°; C2-C3-C15-N16 -48°; hydrogen bond O4-H···O17 1.94 Å", "relative_energy_kj_per_mol": 0.48}
{"conformer": "3", "shape": "C2-C3-O4-H18 -133°; C2-C3-C5-C6 -63°; C3-C5-C6-C7 95°; C8-C9-N10-O11 0°; C2-C3-C15-N16 -42°; hydrogen bond O4-H···O17 1.96 Å", "relative_energy_kj_per_mol": 1.89}
{"conformer": "4", "shape": "C2-C3-O4-H18 -33°; C2-C3-C5-C6 177°; C3-C5-C6-C7 84°; C8-C9-N10-O11 -1°; C2-C3-C15-N16 125°", "relative_energy_kj_per_mol": 8.91}